Weakest bonds (computed, gas phase, 298.15 K, ±0.5 kcal/mol)

molecule: weakest bond | bond dissociation enthalpy (kcal/mol)
CC(=O)OOC(=O)CS(C)=O: O-O | 37.0
COOC(C)C: O-O | 39.7
COOCC(=O)OCC(C)C: O-O | 40.3
CN(C)NC(=S)N[N+](=O)[O-]: N-N | 33.1
CN(CS(C)=O)[N+](=O)[O-]: N-N | 44.4
O=C(OO)c1cccc(CF)c1: O-O | 45.4
C=CCC(C)OO: O-O | 45.5